## Heats of reaction, computed (gas phase, 298.15 K, machine-learned potential, ±3 kJ/mol)

{"reaction": "N#Cc1cc2ccc(C(F)(F)F)cc2o1 + O ⇌ NC(=O)c1cc2ccc(C(F)(F)F)cc2o1", "type": "addition of water to the C≡N bond", "reaction_enthalpy_kj_per_mol": -96.7, "gibbs_energy_of_reaction_kj_per_mol": -50.3, "log10_k": 8.8}
{"reaction": "N#Cc1cc2ccc(C(F)(F)F)cc2o1 + ClCl ⇌ N#Cc1cc2ccc(C(F)(F)F)c(Cl)c2o1 + Cl", "type": "chlorination of the aromatic ring", "reaction_enthalpy_kj_per_mol": -98.6, "gibbs_energy_of_reaction_kj_per_mol": -95.6, "log10_k": 16.8}
{"reaction": "N#Cc1cc2ccc(C(F)(F)F)cc2o1 + C ⇌ C#N + Cc1cc2ccc(C(F)(F)F)cc2o1", "type": "exchange of groups with methane", "reaction_enthalpy_kj_per_mol": 4.6, "gibbs_energy_of_reaction_kj_per_mol": 2.2, "log10_k": -0.4}
{"reaction": "N#Cc1cc2ccc(C(F)(F)F)cc2o1 + ClCl ⇌ N#Cc1cc2cc(Cl)c(C(F)(F)F)cc2o1 + Cl", "type": "chlorination of the aromatic ring", "reaction_enthalpy_kj_per_mol": -103.4, "gibbs_energy_of_reaction_kj_per_mol": -100.3, "log10_k": 17.6}
{"reaction": "Nc1cccc(C(=O)NCCc2ccccc2)c1 + C ⇌ CCc1ccccc1 + CNC(=O)c1cccc(N)c1", "type": "exchange of groups with methane", "reaction_enthalpy_kj_per_mol": 27.0, "gibbs_energy_of_reaction_kj_per_mol": 9.2, "log10_k": -1.6}
{"reaction": "Nc1cccc(C(=O)NCCc2ccccc2)c1 + ClCl ⇌ Nc1cccc(C(=O)NCC(Cl)c2ccccc2)c1 + Cl", "type": "chlorination of a saturated carbon", "reaction_enthalpy_kj_per_mol": -125.0, "gibbs_energy_of_reaction_kj_per_mol": -122.4, "log10_k": 21.5}
{"reaction": "Nc1cccc(C(=O)NCCc2ccccc2)c1 + O[N+](=O)[O-] ⇌ Nc1ccc([N+](=O)[O-])c(C(=O)NCCc2ccccc2)c1 + O", "type": "nitration of the aromatic ring with nitric acid", "reaction_enthalpy_kj_per_mol": -112.7, "gibbs_energy_of_reaction_kj_per_mol": -104.2, "log10_k": 18.3}
{"reaction": "Nc1cccc(C(=O)NCCc2ccccc2)c1 + ClCl ⇌ Nc1cccc(C(=O)NCCc2ccccc2)c1Cl + Cl", "type": "chlorination of the aromatic ring", "reaction_enthalpy_kj_per_mol": -114.1, "gibbs_energy_of_reaction_kj_per_mol": -110.3, "log10_k": 19.3}
{"reaction": "O=Cc1cccc(CC[N+](=O)[O-])c1 + CN ⇌ CN=Cc1cccc(CC[N+](=O)[O-])c1 + O", "type": "imine formation with methylamine", "reaction_enthalpy_kj_per_mol": -19.5, "gibbs_energy_of_reaction_kj_per_mol": -16.8, "log10_k": 2.9}
{"reaction": "O=Cc1cccc(CC[N+](=O)[O-])c1 + 3 [H][H] ⇌ NCCc1cccc(C=O)c1 + 2 O", "type": "reduction of the nitro group with hydrogen", "reaction_enthalpy_kj_per_mol": -432.3, "gibbs_energy_of_reaction_kj_per_mol": -419.3, "log10_k": 73.5}
{"reaction": "O=Cc1cccc(CC[N+](=O)[O-])c1 + ClCl ⇌ O=Cc1ccc(Cl)c(CC[N+](=O)[O-])c1 + Cl", "type": "chlorination of the aromatic ring", "reaction_enthalpy_kj_per_mol": -123.8, "gibbs_energy_of_reaction_kj_per_mol": -121.0, "log10_k": 21.2}
{"reaction": "O=Cc1cccc(CC[N+](=O)[O-])c1 + O ⇌ O=[N+]([O-])CCc1cccc(C(O)O)c1", "type": "hydration of the carbonyl group", "reaction_enthalpy_kj_per_mol": -14.6, "gibbs_energy_of_reaction_kj_per_mol": 33.0, "log10_k": -5.8}
{"reaction": "NCc1cc(O)[nH]n1 + C ⇌ CN + Cc1cc(O)[nH]n1", "type": "exchange of groups with methane", "reaction_enthalpy_kj_per_mol": 16.1, "gibbs_energy_of_reaction_kj_per_mol": 7.4, "log10_k": -1.3}
{"reaction": "NCc1cc(O)[nH]n1 + ClCl ⇌ NC(Cl)c1cc(O)[nH]n1 + Cl", "type": "chlorination of a saturated carbon", "reaction_enthalpy_kj_per_mol": -142.7, "gibbs_energy_of_reaction_kj_per_mol": -139.3, "log10_k": 24.4}
{"reaction": "NCc1cc(O)[nH]n1 + ClCl ⇌ NCc1n[nH]c(O)c1Cl + Cl", "type": "chlorination of the aromatic ring", "reaction_enthalpy_kj_per_mol": -114.4, "gibbs_energy_of_reaction_kj_per_mol": -112.7, "log10_k": 19.7}
{"reaction": "NCc1cc(O)[nH]n1 + O[N+](=O)[O-] ⇌ NCc1n[nH]c(O)c1[N+](=O)[O-] + O", "type": "nitration of the aromatic ring with nitric acid", "reaction_enthalpy_kj_per_mol": -149.4, "gibbs_energy_of_reaction_kj_per_mol": -140.0, "log10_k": 24.5}
{"reaction": "CC(=O)c1ccc2c(C(C)(C)C)c[nH]c2c1 + C ⇌ CC + CC(=O)c1ccc2c(C(C)C)c[nH]c2c1", "type": "exchange of groups with methane", "reaction_enthalpy_kj_per_mol": 21.0, "gibbs_energy_of_reaction_kj_per_mol": 13.9, "log10_k": -2.4}
{"reaction": "CC(=O)c1ccc2c(C(C)(C)C)c[nH]c2c1 + O[N+](=O)[O-] ⇌ CC(=O)c1cc2[nH]cc(C(C)(C)C)c2cc1[N+](=O)[O-] + O", "type": "nitration of the aromatic ring with nitric acid", "reaction_enthalpy_kj_per_mol": -108.3, "gibbs_energy_of_reaction_kj_per_mol": -101.8, "log10_k": 17.8}
{"reaction": "CC(=O)c1ccc2c(C(C)(C)C)c[nH]c2c1 + ClCl ⇌ CC(=O)c1ccc2c(C(C)(C)C)c[nH]c2c1Cl + Cl", "type": "chlorination of the aromatic ring", "reaction_enthalpy_kj_per_mol": -108.4, "gibbs_energy_of_reaction_kj_per_mol": -105.3, "log10_k": 18.5}
{"reaction": "CC(=O)c1ccc2c(C(C)(C)C)c[nH]c2c1 + [H][H] ⇌ CC(O)c1ccc2c(C(C)(C)C)c[nH]c2c1", "type": "hydrogenation of the C=O bond", "reaction_enthalpy_kj_per_mol": -45.2, "gibbs_energy_of_reaction_kj_per_mol": -8.9, "log10_k": 1.6}
{"reaction": "CCc1cncc(F)c1 + O[N+](=O)[O-] ⇌ CCc1cc(F)cnc1[N+](=O)[O-] + O", "type": "nitration of the aromatic ring with nitric acid", "reaction_enthalpy_kj_per_mol": -112.6, "gibbs_energy_of_reaction_kj_per_mol": -105.7, "log10_k": 18.5}
{"reaction": "CCc1cncc(F)c1 + O[N+](=O)[O-] ⇌ CCc1cncc(F)c1[N+](=O)[O-] + O", "type": "nitration of the aromatic ring with nitric acid", "reaction_enthalpy_kj_per_mol": -90.2, "gibbs_energy_of_reaction_kj_per_mol": -83.8, "log10_k": 14.7}
{"reaction": "CCc1cncc(F)c1 + C ⇌ CC + Cc1cncc(F)c1", "type": "exchange of groups with methane", "reaction_enthalpy_kj_per_mol": 11.0, "gibbs_energy_of_reaction_kj_per_mol": 5.7, "log10_k": -1.0}
{"reaction": "CCc1cncc(F)c1 + ClCl ⇌ CCc1cncc(F)c1Cl + Cl", "type": "chlorination of the aromatic ring", "reaction_enthalpy_kj_per_mol": -114.6, "gibbs_energy_of_reaction_kj_per_mol": -111.2, "log10_k": 19.5}
{"reaction": "NCc1cccc(C(=O)CC=O)c1 + ClCl ⇌ NCc1cc(C(=O)CC=O)ccc1Cl + Cl", "type": "chlorination of the aromatic ring", "reaction_enthalpy_kj_per_mol": -125.7, "gibbs_energy_of_reaction_kj_per_mol": -121.5, "log10_k": 21.3}
{"reaction": "NCc1cccc(C(=O)CC=O)c1 + OO ⇌ NCc1cccc(C(=O)CC(=O)O)c1 + O", "type": "oxidation of the C(=O)-H group with hydrogen peroxide", "reaction_enthalpy_kj_per_mol": -371.6, "gibbs_energy_of_reaction_kj_per_mol": -364.0, "log10_k": 63.8}
{"reaction": "NCc1cccc(C(=O)CC=O)c1 + O ⇌ NCc1cccc(C(O)(O)CC=O)c1", "type": "hydration of the carbonyl group", "reaction_enthalpy_kj_per_mol": -23.0, "gibbs_energy_of_reaction_kj_per_mol": 27.3, "log10_k": -4.8}
{"reaction": "NCc1cccc(C(=O)CC=O)c1 + ClCl ⇌ NCc1cccc(C(=O)C(Cl)C=O)c1 + Cl", "type": "chlorination of a saturated carbon", "reaction_enthalpy_kj_per_mol": -103.6, "gibbs_energy_of_reaction_kj_per_mol": -100.5, "log10_k": 17.6}
{"reaction": "C#Cc1cccc(OCC=C)c1 + O ⇌ C#Cc1cccc(OCCCO)c1", "type": "addition of water to the C=C bond", "reaction_enthalpy_kj_per_mol": -45.2, "gibbs_energy_of_reaction_kj_per_mol": 3.4, "log10_k": -0.6}
{"reaction": "C#Cc1cccc(OCC=C)c1 + O[N+](=O)[O-] ⇌ C#Cc1cc(OCC=C)ccc1[N+](=O)[O-] + O", "type": "nitration of the aromatic ring with nitric acid", "reaction_enthalpy_kj_per_mol": -109.4, "gibbs_energy_of_reaction_kj_per_mol": -102.9, "log10_k": 18.0}
{"reaction": "C#Cc1cccc(OCC=C)c1 + O[N+](=O)[O-] ⇌ C#Cc1ccc([N+](=O)[O-])c(OCC=C)c1 + O", "type": "nitration of the aromatic ring with nitric acid", "reaction_enthalpy_kj_per_mol": -104.0, "gibbs_energy_of_reaction_kj_per_mol": -98.3, "log10_k": 17.2}
{"reaction": "C#Cc1cccc(OCC=C)c1 + [H][H] ⇌ C=CCOc1cccc(C=C)c1", "type": "hydrogenation of the C#C bond to C=C", "reaction_enthalpy_kj_per_mol": -171.3, "gibbs_energy_of_reaction_kj_per_mol": -134.8, "log10_k": 23.6}
{"reaction": "CC1CCCCCCC1 + ClCl ⇌ CC1CCCCCCC1Cl + Cl", "type": "chlorination of a saturated carbon", "reaction_enthalpy_kj_per_mol": -137.0, "gibbs_energy_of_reaction_kj_per_mol": -134.0, "log10_k": 23.5}
{"reaction": "CC1CCCCCCC1 + ClCl ⇌ CC1CCCCC(Cl)CC1 + Cl", "type": "chlorination of a saturated carbon", "reaction_enthalpy_kj_per_mol": -138.5, "gibbs_energy_of_reaction_kj_per_mol": -135.9, "log10_k": 23.8}
{"reaction": "C=CC(O)(CBr)OC + ClCl ⇌ C=CC(O)(CBr)OCCl + Cl", "type": "chlorination of a saturated carbon", "reaction_enthalpy_kj_per_mol": -119.4, "gibbs_energy_of_reaction_kj_per_mol": -115.0, "log10_k": 20.1}
{"reaction": "C=CC(O)(CBr)OC + O ⇌ COC(O)(CBr)C(C)O", "type": "addition of water to the C=C bond", "reaction_enthalpy_kj_per_mol": -63.4, "gibbs_energy_of_reaction_kj_per_mol": -12.7, "log10_k": 2.2}
{"reaction": "C=CC(O)(CBr)OC + N ⇌ C=CC(O)(CN)OC + Br", "type": "exchange of bromine for amino", "reaction_enthalpy_kj_per_mol": 5.4, "gibbs_energy_of_reaction_kj_per_mol": 9.2, "log10_k": -1.6}
{"reaction": "C=CC(O)(CBr)OC + Br ⇌ COC(O)(CBr)CCBr", "type": "addition of hydrogen bromide to the C=C bond", "reaction_enthalpy_kj_per_mol": -67.8, "gibbs_energy_of_reaction_kj_per_mol": -20.3, "log10_k": 3.6}
{"reaction": "CS(=O)(=O)CC(Br)CCl + ClCl ⇌ CS(=O)(=O)C(Cl)C(Br)CCl + Cl", "type": "chlorination of a saturated carbon", "reaction_enthalpy_kj_per_mol": -104.4, "gibbs_energy_of_reaction_kj_per_mol": -101.2, "log10_k": 17.7}
{"reaction": "CS(=O)(=O)CC(Br)CCl ⇌ CS(=O)(=O)CC=CCl + Br", "type": "loss of hydrogen bromide", "reaction_enthalpy_kj_per_mol": 58.8, "gibbs_energy_of_reaction_kj_per_mol": 12.5, "log10_k": -2.2}
{"reaction": "CS(=O)(=O)CC(Br)CCl + C ⇌ CCS(C)(=O)=O + ClCCBr", "type": "exchange of groups with methane", "reaction_enthalpy_kj_per_mol": 8.0, "gibbs_energy_of_reaction_kj_per_mol": -4.5, "log10_k": 0.8}
{"reaction": "CS(=O)(=O)CC(Br)CCl + N ⇌ CS(=O)(=O)CC(N)CCl + Br", "type": "exchange of bromine for amino", "reaction_enthalpy_kj_per_mol": 3.1, "gibbs_energy_of_reaction_kj_per_mol": 5.5, "log10_k": -1.0}
{"reaction": "CC(=O)CC(N)CC(C)C + O ⇌ CC(C)CC(N)CC(C)(O)O", "type": "hydration of the carbonyl group", "reaction_enthalpy_kj_per_mol": -23.3, "gibbs_energy_of_reaction_kj_per_mol": 30.0, "log10_k": -5.3}
{"reaction": "CC(=O)CC(N)CC(C)C + [H][H] ⇌ CC(C)CC(N)CC(C)O", "type": "hydrogenation of the C=O bond", "reaction_enthalpy_kj_per_mol": -61.8, "gibbs_energy_of_reaction_kj_per_mol": -20.6, "log10_k": 3.6}
{"reaction": "CC(=O)CC(N)CC(C)C + C#N ⇌ CC(C)CC(N)CC(C)(O)C#N", "type": "addition of hydrogen cyanide to the carbonyl group", "reaction_enthalpy_kj_per_mol": -48.0, "gibbs_energy_of_reaction_kj_per_mol": 5.2, "log10_k": -0.9}
{"reaction": "CC(=O)CC(N)CC(C)C + ClCl ⇌ CC(=O)CC(N)CC(C)(C)Cl + Cl", "type": "chlorination of a saturated carbon", "reaction_enthalpy_kj_per_mol": -133.0, "gibbs_energy_of_reaction_kj_per_mol": -127.5, "log10_k": 22.3}